## Electron affinities of radicals, computed (isolated molecules, 298.15 K, machine-learned potential, ±0.5 kcal/mol)

radical,anion,electron affinity (kcal/mol)
[NH]NC1Cc2nonc21,[NH-]NC1Cc2nonc21,20.2
[NH]NC1NCCN1,[NH-]NC1NCCN1,12.2
N[N]C1NCCN1,N[N-]C1NCCN1,10.1
NNC1[N]CCN1,NNC1[N-]CCN1,32.0
[NH]NC1OCSC1NO,[NH-]NC1OCSC1NO,14.5
NNC1OCSC1N[O],NNC1OCSC1N[O-],26.4
[NH]NC1SCOC1C=O,[NH-]NC1SCOC1C=O,20.2
NNC1SCO[C]1C=O,NNC1SCO[C-]1C=O,43.4
[NH]NCc1cnno1,[NH-]NCc1cnno1,17.7
N[N]Cc1cnno1,N[N-]Cc1cnno1,19.0
N[N]Cc1nnc[nH]1,N[N-]Cc1nnc[nH]1,19.8
NNCC1=NN=C[N]1,NNCc1nnc[n-]1,81.6
[NH]NCn1ncnc1F,[NH-]NCn1ncnc1F,17.1
[NH]Nc1c[nH]cn1,[NH-]Nc1c[nH]cn1,4.8
N[N]c1c[nH]cn1,N[N-]c1c[nH]cn1,15.9
[NH]Nc1cc(F)cnn1,[NH-]Nc1cc(F)cnn1,27.1
N[N]c1cc(F)cnn1,N[N-]c1cc(F)cnn1,41.3
[NH]Nc1cc(O)on1,[NH-]Nc1cc(O)on1,17.0
N[N]c1cc(O)on1,N[N-]c1cc(O)on1,30.7
NNc1cc([O])on1,NNc1cc([O-])on1,63.4
[NH]Nc1ccc(F)cc1,[NH-]Nc1ccc(F)cc1,15.0
N[N]c1ccc(F)cc1,N[N-]c1ccc(F)cc1,27.6